Cube of single atoms of Mg and O, Mg9O10, computed

Start (Å):
O (-0.01, -0.02, -0.04); Mg (2.00, 0.06, -0.04); O (4.14, 0.10, -0.03); Mg (4.44, 1.94, -0.02); O (4.45, 3.93, 0.03); Mg (2.85, 4.50, 0.02); O (0.78, 4.47, -0.01); Mg (0.06, 3.13, 0.04); O (0.15, -0.00, 3.27); Mg (3.01, 0.16, 4.49); O (4.58, 0.68, 4.47); Mg (4.43, 2.83, 4.48); O (4.05, 4.57, 4.47); Mg (1.88, 4.41, 4.48); O (-0.08, 4.33, 4.46); Mg (-0.20, 2.12, 4.40); O (4.33, 0.14, 2.19); Mg (4.40, 4.35, 2.28); O (-0.02, 4.47, 2.17)

Relaxed: Mg9O10
Energy released: 32.6 eV, ±2%

House of single atoms of C and F, C8F8

Start (Å):
F (-3.03, -0.04, 0.04); C (-1.71, 0.04, 0.09); F (-0.10, 0.03, -0.05); C (1.17, 0.07, -0.06); F (2.66, -0.06, 0.04); C (3.12, 0.96, -0.01); F (3.12, 2.55, -0.08); C (3.01, 3.91, -0.04); F (2.11, 5.02, 0.04); C (1.07, 5.91, 0.03); F (0.11, 6.90, 0.03); C (-0.82, 6.21, 0.05); F (-1.88, 5.21, -0.01); C (-2.84, 4.21, -0.04); F (-3.04, 2.81, 0.03); C (-2.98, 1.41, 0.05)

Relaxed: C2F2, 2 C2F and 2 CF2
Energy released: 51.1 eV, ±2%